Conformers (calculated, isolated molecules, atoms numbered as in the SMILES, hydrogens last, ±0.4 kJ/mol):

**CS(=O)(=O)c1cccc(Cl)c1F**

conformer	shape	relative energy (kJ/mol)
1	C1-S2-C5-C6 119°	0.0
2	C1-S2-C5-C6 0°	19.8

**CS(=O)(=O)c1cccc(O)c1CN**

conformer	shape	relative energy (kJ/mol)
1	C1-S2-C5-C6 106°; C8-C9-O10-H20 156°; C9-C11-C12-N13 53°; C11-C12-N13-H23 67°; hydrogen bond O10-H···N13 1.83 Å	0.0
2	C1-S2-C5-C6 108°; C8-C9-O10-H20 -160°; C9-C11-C12-N13 -47°; C11-C12-N13-H23 -67°; hydrogen bond O10-H···N13 1.79 Å	4.5
3	C1-S2-C5-C6 2°; C8-C9-O10-H20 -158°; C9-C11-C12-N13 -51°; C11-C12-N13-H23 175°; hydrogen bond O10-H···N13 1.81 Å	6.9

**CSc1c(Br)cccc1C(C)C**

conformer	shape	relative energy (kJ/mol)
1	C1-S2-C3-C4 80°; C8-C9-C10-C11 65°	0.0
2	C1-S2-C3-C4 76°; C8-C9-C10-C11 114°	6.2